Electron affinities of radicals (computed, gas phase, 298.15 K, ±0.5 kcal/mol):

radical	anion	electron affinity (kcal/mol)
N#C[C]1C=CC=CC=C1	N#C[C-]1C=CC=CC=C1	34.0
CO[C]1C(=O)OCC1c1ccc(OC)cc1	COc1ccc(C2COC(=O)[C-]2OC)cc1	36.2
CC(=O)C(=N[O])c1cc[nH]n1	CC(=O)C(=N[O-])c1cc[nH]n1	50.1
[CH2]C(=O)C(=NO)c1cc[nH]n1	[CH2-]C(=O)C(=NO)c1cc[nH]n1	58.0
C1=Nc2ccc(-c3ccccc3)cc2[N]1	c1ccc(-c2ccc3nc[n-]c3c2)cc1	76.8
CC(=O)C(=NO)C1=N[N]C=C1	CC(=O)C(=NO)c1cc[n-]n1	86.1